Bond lengths and angles, calculated (gas phase, atoms numbered as in the SMILES, hydrogens last)

CP(C)[C@H]1CSC[C@H]2CCC[C@](Oc3ccccc3)(S(N)(=O)=O)[C@H]21:

bond: length (Å)
- C1-P2: 1.841
- P2-C3: 1.839
- P2-C4: 1.872
- C4-C5: 1.543
- C5-S6: 1.821
- S6-C7: 1.802
- C7-C8: 1.532
- C8-C9: 1.527
- C9-C10: 1.521
- C10-C11: 1.526
- C11-C12: 1.522
- C12-O13: 1.430
- O13-C14: 1.390
- C14:C15: 1.391
- C15:C16: 1.391
- C16:C17: 1.390
- C17:C18: 1.390
- C18:C19: 1.391
- C12-S20: 1.844
- S20-N21: 1.642
- S20=O22: 1.432
- S20=O23: 1.431
- C12-C24: 1.548
- C24-C4: 1.545
- C24-C8: 1.544
- C19:C14: 1.389

angle: value (degrees)
- C1-P2-C3: 97.9
- C1-P2-C4: 107.4
- C3-P2-C4: 97.1
- P2-C4-C5: 116.2
- P2-C4-C24: 119.0
- C5-C4-C24: 109.6
- C4-C5-S6: 115.0
- C5-S6-C7: 99.3
- S6-C7-C8: 113.9
- C7-C8-C9: 109.6
- C7-C8-C24: 111.4
- C9-C8-C24: 113.7
- C8-C9-C10: 111.5
- C9-C10-C11: 109.9

CP(C)[C@H]1CSC[C@H]2CCC[C@@](Oc3ccccc3)(S(N)(=O)=O)[C@@H]21:

bond: length (Å)
- C1-P2: 1.836
- P2-C3: 1.838
- P2-C4: 1.869
- C4-C5: 1.526
- C5-S6: 1.816
- S6-C7: 1.814
- C7-C8: 1.520
- C8-C9: 1.534
- C9-C10: 1.535
- C10-C11: 1.524
- C11-C12: 1.540
- C12-O13: 1.422
- O13-C14: 1.383
- C14:C15: 1.392
- C15:C16: 1.392
- C16:C17: 1.391
- C17:C18: 1.391
- C18:C19: 1.391
- C12-S20: 1.846
- S20-N21: 1.628
- S20=O22: 1.427
- S20=O23: 1.430
- C12-C24: 1.552
- C24-C4: 1.546
- C24-C8: 1.540
- C19:C14: 1.392

angle: value (degrees)
- C1-P2-C3: 98.6
- C1-P2-C4: 99.5
- C3-P2-C4: 99.1
- P2-C4-C5: 111.7
- P2-C4-C24: 109.5
- C5-C4-C24: 111.4
- C4-C5-S6: 112.9
- C5-S6-C7: 99.0
- S6-C7-C8: 112.6
- C7-C8-C9: 110.3
- C7-C8-C24: 112.5
- C9-C8-C24: 109.2
- C8-C9-C10: 111.7
- C9-C10-C11: 109.7

O=[N+]([O-])c1cccc(Cl)n1:

bond: length (Å)
- O1=N2: 1.212
- N2-O3: 1.225
- N2-C4: 1.489
- C4:C5: 1.381
- C5:C6: 1.392
- C6:C7: 1.385
- C7:C8: 1.395
- C8-Cl9: 1.724
- C8:N10: 1.318
- N10:C4: 1.318

angle: value (degrees)
- O1-N2-O3: 125.9
- O1-N2-C4: 118.1
- O3-N2-C4: 116.0
- N2-C4-C5: 118.6
- N2-C4-N10: 115.2
- C5-C4-N10: 126.2
- C4-C5-C6: 116.2
- C5-C6-C7: 119.5
- C6-C7-C8: 117.7
- C7-C8-Cl9: 118.9
- C7-C8-N10: 124.2
- Cl9-C8-N10: 116.9
- C8-N10-C4: 116.2

O=Cc1cccc(NCF)c1:

bond: length (Å)
- O1=C2: 1.210
- C2-C3: 1.478
- C3:C4: 1.393
- C4:C5: 1.389
- C5:C6: 1.389
- C6:C7: 1.400
- C7-N8: 1.397
- N8-C9: 1.401
- C9-F10: 1.403
- C7:C11: 1.392
- C11:C3: 1.390

angle: value (degrees)
- O1-C2-C3: 124.4
- C2-C3-C4: 119.4
- C2-C3-C11: 119.9
- C4-C3-C11: 120.8
- C3-C4-C5: 119.1
- C4-C5-C6: 120.6
- C5-C6-C7: 120.3
- C6-C7-N8: 122.0
- C6-C7-C11: 119.1
- N8-C7-C11: 118.9
- C7-N8-C9: 122.3
- N8-C9-F10: 113.1
- C7-C11-C3: 120.2

O/C(=C/Oc1ccccc1)CC(F)(F)F:

bond: length (Å)
- O1-C2: 1.371
- C2=C3: 1.332
- C3-O4: 1.372
- O4-C5: 1.375
- C5:C6: 1.389
- C6:C7: 1.393
- C7:C8: 1.388
- C8:C9: 1.393
- C9:C10: 1.387
- C2-C11: 1.496
- C11-C12: 1.507
- C12-F13: 1.353
- C12-F14: 1.332
- C12-F15: 1.334
- C10:C5: 1.391

angle: value (degrees)
- O1-C2-C3: 118.3
- O1-C2-C11: 118.2
- C3-C2-C11: 123.3
- C2-C3-O4: 120.5
- C3-O4-C5: 116.5
- O4-C5-C6: 123.0
- O4-C5-C10: 116.1
- C6-C5-C10: 120.9
- C5-C6-C7: 119.0
- C6-C7-C8: 120.7
- C7-C8-C9: 119.5
- C8-C9-C10: 120.5
- C9-C10-C5: 119.4
- C2-C11-C12: 112.8

O/C(=C\Oc1ccccc1)CC(F)(F)F:

bond: length (Å)
- O1-C2: 1.358
- C2=C3: 1.333
- C3-O4: 1.379
- O4-C5: 1.379
- C5:C6: 1.389
- C6:C7: 1.393
- C7:C8: 1.388
- C8:C9: 1.393
- C9:C10: 1.387
- C2-C11: 1.491
- C11-C12: 1.511
- C12-F13: 1.340
- C12-F14: 1.332
- C12-F15: 1.339
- C10:C5: 1.391

angle: value (degrees)
- O1-C2-C3: 122.7
- O1-C2-C11: 113.8
- C3-C2-C11: 123.5
- C2-C3-O4: 118.5
- C3-O4-C5: 116.5
- O4-C5-C6: 122.7
- O4-C5-C10: 116.2
- C6-C5-C10: 121.1
- C5-C6-C7: 118.9
- C6-C7-C8: 120.7
- C7-C8-C9: 119.5
- C8-C9-C10: 120.4
- C9-C10-C5: 119.3
- C2-C11-C12: 113.0